# Bond dissociation enthalpies (computed, isolated molecules, 298.15 K, ±2 kJ/mol)

## NC(=O)c1cccc(C=CCO)c1

| bond | radicals formed | bond dissociation enthalpy (kJ/mol) |
| --- | --- | --- |
| C-N | [NH2] + O=[C]c1cccc(C=CCO)c1 | 410.7 |
| C-C | N[C]=O + OCC=Cc1c[c]ccc1 | 420.5 |
| C-C | NC(=O)c1c[c]ccc1 + [CH]=CCO | 489.7 |
| C-C | [CH]=Cc1cccc(C(N)=O)c1 + [CH2]O | 409.0 |
| C-O | [CH2]C=Cc1cccc(C(N)=O)c1 + [OH] | 313.3 |
| N-H | [NH]C(=O)c1cccc(C=CCO)c1 + [H] | 462.4 |
| C-H | NC(=O)c1[c]ccc(C=CCO)c1 + [H] | 465.3 |
| C-H | NC(=O)c1c[c]cc(C=CCO)c1 + [H] | 472.2 |
| C-H | NC(=O)c1cc[c]c(C=CCO)c1 + [H] | 470.4 |
| C-H | NC(=O)c1cccc([C]=CCO)c1 + [H] | 436.9 |
| C-H | NC(=O)c1cccc(C=[C]CO)c1 + [H] | 457.7 |
| C-H | NC(=O)c1cccc(C=C[CH]O)c1 + [H] | 317.9 |
| O-H | NC(=O)c1cccc(C=CC[O])c1 + [H] | 440.1 |
| C-H | NC(=O)c1[c]c(C=CCO)ccc1 + [H] | 461.3 |

## C=C(C)CC(CO)c1ccc(F)cc1

| bond | radicals formed | bond dissociation enthalpy (kJ/mol) |
| --- | --- | --- |
| C-C | C=[C]CC(CO)c1ccc(F)cc1 + [CH3] | 416.7 |
| C-C | C=[C]C + [CH2]C(CO)c1ccc(F)cc1 | 410.7 |
| C-C | [CH2]C(=C)C + OC[CH]c1ccc(F)cc1 | 276.2 |
| C-C | C=C(C)C[CH]c1ccc(F)cc1 + [CH2]O | 312.4 |
| C-O | [CH2]C(CC(=C)C)c1ccc(F)cc1 + [OH] | 397.2 |
| C-C | C=C(C)C[CH]CO + Fc1cc[c]cc1 | 431.5 |
| C-F | C=C(C)CC(CO)c1cc[c]cc1 + [F] | 528.2 |
| C-H | [CH]=C(C)CC(CO)c1ccc(F)cc1 + [H] | 469.2 |
| C-H | [CH2]C(=C)CC(CO)c1ccc(F)cc1 + [H] | 371.0 |
| C-H | C=C(C)[CH]C(CO)c1ccc(F)cc1 + [H] | 363.9 |
| C-H | C=C(C)C[C](CO)c1ccc(F)cc1 + [H] | 371.4 |
| C-H | C=C(C)CC([CH]O)c1ccc(F)cc1 + [H] | 396.1 |
| O-H | C=C(C)CC(C[O])c1ccc(F)cc1 + [H] | 440.1 |
| C-H | C=C(C)CC(CO)c1[c]cc(F)cc1 + [H] | 470.3 |
| C-H | C=C(C)CC(CO)c1c[c]c(F)cc1 + [H] | 480.3 |

## NCc1ccc2cccc(F)c2c1

| bond | radicals formed | bond dissociation enthalpy (kJ/mol) |
| --- | --- | --- |
| C-N | [NH2] + [CH2]c1ccc2cccc(F)c2c1 | 303.6 |
| C-C | [CH2]N + Fc1cccc2cc[c]cc12 | 401.9 |
| C-F | NCc1ccc2ccc[c]c2c1 + [F] | 530.1 |
| N-H | [NH]Cc1ccc2cccc(F)c2c1 + [H] | 420.0 |
| C-H | N[CH]c1ccc2cccc(F)c2c1 + [H] | 329.1 |
| C-H | NCc1[c]cc2cccc(F)c2c1 + [H] | 472.0 |
| C-H | NCc1c[c]c2cccc(F)c2c1 + [H] | 473.0 |
| C-H | NCc1ccc2[c]ccc(F)c2c1 + [H] | 476.4 |
| C-H | NCc1ccc2c[c]cc(F)c2c1 + [H] | 473.1 |
| C-H | NCc1ccc2cc[c]c(F)c2c1 + [H] | 482.7 |
| C-H | NCc1[c]c2c(F)cccc2cc1 + [H] | 477.3 |